# Proton affinities of CSN1CCN(C(C)=O)CC1, computed (gas phase, 298.15 K, from a machine-learned potential, ±0.5 kcal/mol)

ion formed: atom; proton affinity (kcal/mol)
CSN1CCN(C(C)=[OH+])CC1: O; 218.6
CS[NH+]1CCN(C(C)=O)CC1: N; 216.2
C[SH+]N1CCN(C(C)=O)CC1: S; 200.9